Computed proton affinities of COc1ccc(C2CN2CCO)cc1 (isolated molecules, 298.15 K, machine-learned potential, ±2 kJ/mol):

ion formed: atom; proton affinity (kJ/mol)
COc1ccc(C2C[NH+]2CCO)cc1: N; 975
C[OH+]c1ccc(C2CN2CCO)cc1: O; 800